Proton affinities (calculated, gas phase, 298.15 K, from a machine-learned potential, ±0.6 kcal/mol)

O=Cc1cc(F)oc1CO:

ion formed: atom, proton affinity (kcal/mol)
OCc1oc(F)cc1C=[OH+]: O, 205.1

O=Cc1oc(Cc2ccccc2)cc1C(=O)O:

O=C(O)c1cc(Cc2ccccc2)oc1C=[OH+]: O, 214.2